Vibrations (computed, gas phase, harmonic)

CP(C)C=C=CN, C5H10NP:

Harmonic vibrations (cm^-1): 47, 75, 169, 181, 195, 205, 253, 263, 307, 385, 445, 594, 670, 708, 730, 740, 775, 827, 885, 890, 920, 965, 988, 1167, 1218, 1275, 1314, 1329, 1459, 1463, 1464, 1475, 1478, 1655, 2002, 3028, 3031, 3110, 3120, 3120, 3126, 3132, 3171, 3537, 3638
Zero-point energy: 3.814 eV
Entropy at 298.15 K (vibrations below 60 cm^-1 counted as 60): 400.5 J/(mol K)
Rotational constants (GHz): 4.717, 1.062, 0.977

CP(C)C=C=CS(C)(=O)=O, C6H11O2PS:

Harmonic vibrations (cm^-1): 30, 34, 59, 125, 141, 208, 216, 224, 244, 266, 287, 309, 332, 363, 408, 502, 521, 564, 677, 682, 713, 740, 752, 806, 835, 852, 896, 924, 974, 976, 981, 1079, 1170, 1198, 1317, 1328, 1338, 1352, 1382, 1461, 1462, 1463, 1471, 1476, 1483, 1990, 3030, 3032, 3060, 3124, 3124, 3127, 3132, 3154, 3165, 3177, 3191
Zero-point energy: 4.397 eV
Entropy at 298.15 K (vibrations below 60 cm^-1 counted as 60): 467.4 J/(mol K)
Rotational constants (GHz): 2.094, 0.501, 0.494

CP(C)C=C=Cc1ccco1, C9H11OP:

Harmonic vibrations (cm^-1): 33, 43, 51, 123, 130, 199, 210, 244, 258, 292, 315, 346, 461, 537, 605, 654, 674, 714, 736, 738, 747, 755, 813, 829, 875, 880, 892, 899, 921, 943, 969, 1030, 1082, 1105, 1184, 1218, 1240, 1291, 1314, 1329, 1382, 1426, 1463, 1465, 1474, 1479, 1547, 1630, 1992, 3028, 3030, 3120, 3120, 3125, 3131, 3132, 3165, 3258, 3269, 3292
Zero-point energy: 4.724 eV
Entropy at 298.15 K (vibrations below 60 cm^-1 counted as 60): 455.6 J/(mol K)
Rotational constants (GHz): 2.193, 0.454, 0.426

CP(C)C=C=Cc1ccncc1, C10H12NP:

Harmonic vibrations (cm^-1): 30, 38, 45, 119, 125, 195, 205, 226, 255, 281, 308, 323, 385, 427, 508, 532, 636, 674, 678, 711, 718, 739, 762, 828, 839, 840, 878, 888, 892, 920, 967, 980, 1004, 1007, 1083, 1089, 1108, 1219, 1228, 1242, 1263, 1315, 1330, 1351, 1412, 1453, 1463, 1464, 1474, 1477, 1531, 1606, 1643, 1986, 3028, 3031, 3120, 3120, 3127, 3132, 3133, 3149, 3171, 3172, 3191, 3193
Zero-point energy: 5.224 eV
Entropy at 298.15 K (vibrations below 60 cm^-1 counted as 60): 468.1 J/(mol K)
Rotational constants (GHz): 1.903, 0.368, 0.342

CS(=O)(=O)C=C=CC(F)F, C5H6F2O2S:

Harmonic vibrations (cm^-1): 34, 43, 58, 134, 140, 211, 270, 297, 348, 362, 431, 445, 509, 546, 586, 670, 753, 771, 803, 862, 948, 978, 982, 1086, 1109, 1180, 1184, 1234, 1354, 1373, 1392, 1409, 1429, 1461, 1462, 2036, 3061, 3099, 3167, 3177, 3192, 3198
Zero-point energy: 2.962 eV
Entropy at 298.15 K (vibrations below 60 cm^-1 counted as 60): 432.5 J/(mol K)
Rotational constants (GHz): 2.898, 0.517, 0.492

CS(=O)(=O)C=C=CC(N)=O, C5H7NO3S:

Harmonic vibrations (cm^-1): 33, 67, 80, 146, 157, 214, 289, 307, 350, 393, 424, 450, 496, 519, 563, 571, 638, 677, 746, 781, 823, 866, 902, 978, 982, 1076, 1126, 1167, 1213, 1343, 1354, 1380, 1385, 1460, 1462, 1643, 1769, 2001, 3062, 3168, 3180, 3201, 3206, 3544, 3701
Zero-point energy: 3.341 eV
Entropy at 298.15 K (vibrations below 60 cm^-1 counted as 60): 428.7 J/(mol K)
Rotational constants (GHz): 2.916, 0.598, 0.564